**Binding of pairs of molecules, computed (gas phase, best geometry found, against the relaxed molecules far apart, ±0.4 kJ/mol)**

pair: binding energy (kJ/mol)
- SC1=C[C@@H](Br)C1 with benzene (c1ccccc1): 20.2
- COC[C@@H]1CO1 with aniline (Nc1ccccc1): 21.8
- C=CCS with 2-pyridone (O=c1cccc[nH]1): 32.0